# Geometry (calculated, isolated molecules, Å, at the energy minimum)

17
C4H5F4NO3
C -1.2949 2.2634 -0.4326
C 1.5825 -0.4742 0.5515
H -0.8570 -2.0441 -1.2763
O -0.4959 1.5096 0.3663
F -0.9377 3.5194 -0.2406
N -0.8364 0.1249 0.1688
H -1.0172 -0.1949 1.1148
O 2.6930 -0.6911 0.1501
C 0.0004 -1.9867 -0.6101
F -0.3428 -2.5995 0.5858
H 0.6203 -0.0798 -1.2904
F -2.5811 2.1321 -0.1413
F -1.1418 1.9678 -1.7218
H 2.1169 -0.2052 2.3178
O 1.2848 -0.1951 1.8279
H 0.8566 -2.5091 -1.0302
C 0.3504 -0.5375 -0.3395
SMILES: O=C(O)[C@@H](CF)NOC(F)(F)F

24
C11H11NO
H -3.3322 -0.8386 -1.2933
C 0.5414 0.7445 0.4731
C -2.3701 -1.0134 -0.8117
C -2.3886 0.4110 1.3536
C 3.7376 0.2192 -0.9752
H -0.0215 1.6604 0.6046
H 4.4862 2.1489 -1.6343
H -3.0281 0.6203 2.1967
C -1.8678 -2.3234 -1.2350
H -1.2625 -1.1053 2.4829
C -1.2857 -0.5944 1.5290
H -2.1975 1.2573 0.7093
H 2.0887 3.0186 -0.6192
H -3.1910 -1.6408 1.1222
C 0.0416 -0.4241 0.8975
H -1.6758 -0.2547 -1.1725
O 2.5974 -0.1979 -0.3643
H 0.6346 -1.3229 0.7713
C 1.8254 0.9074 -0.1657
C 2.4661 2.0117 -0.6448
H 4.4544 -0.5476 -1.2015
C -2.4997 -0.9313 0.6898
N -1.4681 -3.3643 -1.5401
C 3.7148 1.5595 -1.1726
SMILES: N#CC[C@@H]1C[C@@H]1/C=C/c1ccco1

24
C11H11NO
H -1.4446 -4.3748 2.1474
C 0.5843 -0.6559 0.7858
C 0.1622 -3.3131 3.2780
H 0.4648 0.4321 -2.3158
H 1.5710 2.4516 -1.4896
C -1.1066 2.7088 -2.3273
H 1.3473 0.0270 1.1374
C -0.0181 -0.4520 -0.3928
O -0.6551 -2.6600 1.3039
C 0.8349 -2.1184 2.8740
H -0.7603 -1.1677 -0.7279
H 0.3172 -3.8846 4.1752
H -1.2825 3.7547 -2.0725
C -0.7248 -3.5912 2.2925
C 0.3036 -1.7619 1.6701
C -0.1988 2.6723 -3.4735
H 1.1750 2.0291 0.2388
C 0.9006 1.9561 -0.8021
H -2.0609 2.2841 -2.6408
H -1.2346 1.9731 -0.2799
N 0.5359 2.6262 -4.3647
H 1.6109 -1.5905 3.3997
C 0.2430 0.6952 -1.2877
C -0.5642 1.9599 -1.1284
SMILES: N#CC[C@@H]1C[C@H]1/C=C/c1ccco1

24
C11H11NO
H 3.0932 -0.2145 -0.1410
C 1.4710 2.3091 -2.9224
C -0.9505 -1.6626 1.4208
H 1.7007 2.9374 -3.7640
H -0.6790 0.3032 0.4633
H -2.8929 -2.5891 1.4611
C -2.3350 -1.8808 0.8474
H -1.5077 0.0110 2.7651
C -3.1133 -0.6448 0.7697
C 1.2861 -0.5754 0.8250
N -3.7084 0.3451 0.7211
H 1.8027 -1.2358 1.5141
C 2.3778 1.5402 -2.1318
C -0.6886 -0.6258 2.4637
H 3.4446 1.4611 -2.2452
C -0.1582 -0.4291 1.0593
C 1.6305 0.9094 -1.1797
C 0.2414 2.0903 -2.3970
C 2.0336 0.0055 -0.1286
O 0.3158 1.2414 -1.3375
H 0.0261 -0.8615 3.2380
H -2.2676 -2.2997 -0.1572
H -0.7425 2.4435 -2.6433
H -0.3798 -2.5781 1.4992
SMILES: N#CC[C@@H]1C[C@H]1/C=C\c1ccco1

27
C13H11FN2
H -0.2186 -2.2683 -0.5207
C 0.2424 0.3300 0.7116
C 1.5194 -1.0444 -0.8737
H 0.9552 -4.3618 -1.1396
N 0.8751 0.1676 -0.5883
C 0.8191 -2.2480 -0.8233
H 2.4074 0.7801 0.8279
C -2.8650 2.2536 -0.2703
C 1.4801 -3.4158 -1.1744
C -3.0710 1.5521 2.0392
H -3.2941 2.7641 -1.1196
H 4.4451 -2.3555 -1.9274
H 0.3911 -0.4875 1.4097
H -1.0614 1.6426 -1.2657
H -3.6526 1.5307 2.9484
C 3.4111 -2.3061 -1.6107
C 2.8498 -1.0795 -1.2807
H -1.4259 0.4233 2.8140
C -1.0947 0.9734 0.7656
C 1.4818 1.0884 0.3574
C -1.8276 0.9366 1.9501
C -1.6239 1.6328 -0.3426
C -3.5637 2.2010 0.9224
F -4.7657 2.7959 0.9967
H 1.3962 2.1355 0.1026
H 3.4329 -0.1714 -1.3443
N 2.7574 -3.4695 -1.5645
SMILES: Fc1ccc([C@@H]2CN2c2ccncc2)cc1

38
C11H22N4O
H -0.6965 -0.7190 -3.9432
H 1.0608 -2.5374 -1.2098
C 2.4196 0.5842 -0.1150
H 0.6413 -2.5745 -2.9311
C -0.3785 -0.0580 -3.1360
H -1.7620 -1.6671 3.4279
H 2.0188 0.9454 0.8380
C 0.9232 -1.9263 -2.1017
C -0.6619 0.8316 -0.1669
H -0.0212 -0.7814 1.8882
C 3.5941 1.4221 -0.5591
C -0.7989 -0.1156 2.2670
C -0.2547 0.6434 3.4760
H 0.6204 1.2344 3.2100
H 0.0260 -0.0543 4.2640
H -2.4011 -1.5028 1.7872
H -1.3185 -2.1184 -0.5214
H 1.8680 -1.4455 -2.3487
N -1.2559 1.8747 -0.8221
H -2.5097 2.1846 1.9575
H -1.1381 0.7049 -2.9837
C -2.0199 -0.9532 2.6464
H 3.9824 1.0609 -1.5097
N 0.2791 -0.0663 -0.7106
H -2.8237 -0.3197 3.0260
O 1.4262 0.6987 -1.1213
C -1.4549 -1.5743 -1.4569
N -1.9640 1.8467 1.1851
H -1.0072 1.3192 3.8870
C -1.1057 0.8044 1.1348
H -2.2699 -0.8618 -1.3356
H 3.2960 2.4614 -0.6807
H 2.6954 -0.4665 0.0070
H -1.7386 -2.2863 -2.2309
H 4.3902 1.3711 0.1821
N -2.0452 2.4900 0.0020
H 0.5461 0.4325 -3.4331
C -0.1615 -0.8816 -1.8686
SMILES: CCON(c1nn[nH]c1C(C)C)C(C)(C)C